Vibrations of COc1ccc(C/C(O)=C/c2ccco2)cc1, C14H14O3 (computed, isolated molecules, harmonic)

Vibrational wavenumbers, cm⁻¹: 26, 35, 36, 79, 88, 101, 141, 170, 235, 257, 308, 317, 337, 351, 369, 424, 473, 502, 542, 551, 582, 599, 600, 647, 690, 728, 730, 776, 787, 802, 822, 827, 840, 869, 876, 897, 915, 946, 949, 960, 977, 1031, 1033, 1083, 1098, 1126, 1155, 1178, 1183, 1195, 1200, 1214, 1235, 1240, 1283, 1288, 1321, 1335, 1352, 1370, 1410, 1444, 1454, 1480, 1480, 1507, 1518, 1544, 1558, 1616, 1630, 1667, 1724, 3021, 3034, 3073, 3088, 3157, 3174, 3175, 3206, 3219, 3219, 3260, 3270, 3296, 3742
Zero-point energy: 157.3 kcal/mol
Entropy at 298.15 K (vibrations below 60 cm^-1 counted as 60): 519.8 J/(mol K)
Rotational constants (GHz): 0.946, 0.206, 0.182